Computed bond lengths and angles of C(=N/c1cnsc1)/[C@@H]1CCCC[C@H]2NCS[C@H]2C1 (gas phase, atoms numbered as in the SMILES, hydrogens last)

| bond | length (Å) |
| --- | --- |
| C1=N2 | 1.274 |
| N2-C3 | 1.409 |
| C3:C4 | 1.422 |
| C4:N5 | 1.318 |
| N5:S6 | 1.642 |
| S6:C7 | 1.702 |
| C1-C8 | 1.504 |
| C8-C9 | 1.539 |
| C9-C10 | 1.528 |
| C10-C11 | 1.528 |
| C11-C12 | 1.538 |
| C12-C13 | 1.520 |
| C13-N14 | 1.458 |
| N14-C15 | 1.441 |
| C15-S16 | 1.863 |
| S16-C17 | 1.824 |
| C17-C18 | 1.530 |
| C7:C3 | 1.371 |
| C18-C8 | 1.542 |
| C17-C13 | 1.543 |
| C1-H19 | 1.091 |
| C4-H20 | 1.081 |
| C7-H21 | 1.077 |
| C8-H22 | 1.089 |
| C9-H23 | 1.093 |
| C9-H24 | 1.093 |
| C10-H25 | 1.094 |
| C10-H26 | 1.092 |
| C11-H27 | 1.091 |
| C11-H28 | 1.094 |
| C12-H29 | 1.090 |
| C12-H30 | 1.091 |
| C13-H31 | 1.095 |
| N14-H32 | 1.014 |
| C15-H33 | 1.086 |
| C15-H34 | 1.087 |
| C17-H35 | 1.089 |
| C18-H36 | 1.093 |
| C18-H37 | 1.093 |

| angle | value (degrees) |
| --- | --- |
| N2-C1-C8 | 127.8 |
| C1-N2-C3 | 118.2 |
| N2-C3-C4 | 124.0 |
| N2-C3-C7 | 126.0 |
| C4-C3-C7 | 109.9 |
| C3-C4-N5 | 116.5 |
| C4-N5-S6 | 109.1 |
| N5-S6-C7 | 95.7 |
| S6-C7-C3 | 108.8 |
| C1-C8-C9 | 110.3 |
| C1-C8-C18 | 106.7 |
| C9-C8-C18 | 115.2 |
| C8-C9-C10 | 113.4 |
| C9-C10-C11 | 117.4 |